## Deprotonation enthalpies, calculated (isolated molecules, 298.15 K, ±0.5 kcal/mol)

### CC(CS)N=[N+]=[N-]

ion formed,atom,deprotonation enthalpy (kcal/mol)
CC(C[S-])N=[N+]=[N-],S,345.0

### CSCOC(=O)CS

ion formed,atom,deprotonation enthalpy (kcal/mol)
CSCOC(=O)C[S-],S,340.3
CSCOC(=O)[CH-]S,C,351.8

### CSc1ccc(CN)o1

ion formed,atom,deprotonation enthalpy (kcal/mol)
CSc1ccc(C[NH-])o1,N,389.5

### CC(=O)CC(=O)NCS

ion formed,atom,deprotonation enthalpy (kcal/mol)
CC(=O)[CH-]C(=O)NCS,C,335.3
CC(=O)CC(=O)NC[S-],S,340.6
CC(=O)CC(=O)[N-]CS,N,344.1
[CH2-]C(=O)CC(=O)NCS,C,348.4

### CN(C)CC=CC[N+](=O)[O-]

ion formed,atom,deprotonation enthalpy (kcal/mol)
CN(C)CC=C[CH-][N+](=O)[O-],C,342.1

### COC(=O)C1CC(NC(C)=O)C(=O)O1

ion formed,atom,deprotonation enthalpy (kcal/mol)
COC(=O)C1CC([N-]C(C)=O)C(=O)O1,N,348.5
COC(=O)C1C[C-](NC(C)=O)C(=O)O1,C,353.7
COC(=O)[C-]1CC(NC(C)=O)C(=O)O1,C,359.6
[CH2-]C(=O)NC1CC(C(=O)OC)OC1=O,C,367.6